## Computed conformers (gas phase, atoms numbered as in the SMILES, hydrogens last, ±0.1 kcal/mol)

### NNc1ccccc1[C@@H](CO)C[C@H]1CCCCCCN1

{"conformer": "1", "shape": "H21-N1-N2-C3 152°; N1-N2-C3-C4 -14°; C7-C8-C9-C10 102°; C8-C9-C10-O11 71°; C9-C10-O11-H31 -176°; hydrogen bond N2-H···O11 1.95 Å", "relative_energy_kcal_per_mol": 0.00}
{"conformer": "2", "shape": "H21-N1-N2-C3 30°; N1-N2-C3-C4 47°; C7-C8-C9-C10 109°; C8-C9-C10-O11 79°; C9-C10-O11-H31 -156°; hydrogen bond N2-H···O11 2.02 Å", "relative_energy_kcal_per_mol": 2.48}
{"conformer": "3", "shape": "H21-N1-N2-C3 150°; N1-N2-C3-C4 -18°; C7-C8-C9-C10 115°; C8-C9-C10-O11 81°; C9-C10-O11-H31 77°; hydrogen bond N2-H···O11 1.88 Å", "relative_energy_kcal_per_mol": 2.58}
{"conformer": "4", "shape": "H21-N1-N2-C3 84°; N1-N2-C3-C4 -22°; C7-C8-C9-C10 -32°; C8-C9-C10-O11 -58°; C9-C10-O11-H31 52°", "relative_energy_kcal_per_mol": 2.73}
{"conformer": "5", "shape": "H21-N1-N2-C3 -79°; N1-N2-C3-C4 114°; C7-C8-C9-C10 141°; C8-C9-C10-O11 -42°; C9-C10-O11-H31 78°", "relative_energy_kcal_per_mol": 3.12}

### NNc1ccccc1C(F)(F)NS(=O)(=O)c1ccncc1

{"conformer": "1", "shape": "H22-N1-N2-C3 37°; N1-N2-C3-C4 21°; C7-C8-C9-F10 127°; C8-C9-N12-S13 56°; C9-N12-S13-O14 23°", "relative_energy_kcal_per_mol": 0.00}
{"conformer": "2", "shape": "H22-N1-N2-C3 95°; N1-N2-C3-C4 21°; C7-C8-C9-F10 9°; C8-C9-N12-S13 55°; C9-N12-S13-O14 19°", "relative_energy_kcal_per_mol": 0.65}
{"conformer": "3", "shape": "H22-N1-N2-C3 95°; N1-N2-C3-C4 36°; C7-C8-C9-F10 41°; C8-C9-N12-S13 -46°; C9-N12-S13-O14 -162°", "relative_energy_kcal_per_mol": 0.81}
{"conformer": "4", "shape": "H22-N1-N2-C3 151°; N1-N2-C3-C4 -5°; C7-C8-C9-F10 4°; C8-C9-N12-S13 88°; C9-N12-S13-O14 -162°", "relative_energy_kcal_per_mol": 2.95}

### NNc1ccccc1/C=N/c1nnsn1

{"conformer": "1", "shape": "H16-N1-N2-C3 -126°; N1-N2-C3-C4 6°; C7-C8-C9-N10 -180°; C9-N10-C11-N12 -9°; hydrogen bond N2-H···N10 1.91 Å", "relative_energy_kcal_per_mol": 0.00}
{"conformer": "2", "shape": "H16-N1-N2-C3 60°; N1-N2-C3-C4 0°; C7-C8-C9-N10 180°; C9-N10-C11-N12 -15°; hydrogen bond N2-H···N10 1.94 Å", "relative_energy_kcal_per_mol": 0.43}

### NNc1ccccc1CC/C(=N/O)c1ccc2n[nH]nc2c1

{"conformer": "1", "shape": "H23-N1-N2-C3 -84°; N1-N2-C3-C4 22°; C7-C8-C9-C10 104°; C8-C9-C10-C11 170°; C9-C10-C11-N12 115°", "relative_energy_kcal_per_mol": 0.00}
{"conformer": "2", "shape": "H23-N1-N2-C3 98°; N1-N2-C3-C4 108°; C7-C8-C9-C10 103°; C8-C9-C10-C11 174°; C9-C10-C11-N12 120°", "relative_energy_kcal_per_mol": 2.02}
{"conformer": "3", "shape": "H23-N1-N2-C3 35°; N1-N2-C3-C4 22°; C7-C8-C9-C10 2°; C8-C9-C10-C11 180°; C9-C10-C11-N12 -119°", "relative_energy_kcal_per_mol": 2.11}
{"conformer": "4", "shape": "H23-N1-N2-C3 91°; N1-N2-C3-C4 18°; C7-C8-C9-C10 3°; C8-C9-C10-C11 178°; C9-C10-C11-N12 113°", "relative_energy_kcal_per_mol": 3.02}

### NNc1ccccc1CSc1ncc2cc3ccncc3nc2n1

{"conformer": "1", "shape": "H25-N1-N2-C3 145°; N1-N2-C3-C4 -15°; C7-C8-C9-S10 63°; C8-C9-S10-C11 71°; C9-S10-C11-N12 -174°; hydrogen bond N2-H···N24 2.13 Å", "relative_energy_kcal_per_mol": 0.00}
{"conformer": "2", "shape": "H25-N1-N2-C3 -80°; N1-N2-C3-C4 16°; C7-C8-C9-S10 -113°; C8-C9-S10-C11 72°; C9-S10-C11-N12 -171°", "relative_energy_kcal_per_mol": 2.89}
{"conformer": "3", "shape": "H25-N1-N2-C3 92°; N1-N2-C3-C4 15°; C7-C8-C9-S10 -105°; C8-C9-S10-C11 -174°; C9-S10-C11-N12 180°", "relative_energy_kcal_per_mol": 4.01}
{"conformer": "4", "shape": "H25-N1-N2-C3 35°; N1-N2-C3-C4 24°; C7-C8-C9-S10 102°; C8-C9-S10-C11 175°; C9-S10-C11-N12 179°", "relative_energy_kcal_per_mol": 4.85}
{"conformer": "5", "shape": "H25-N1-N2-C3 86°; N1-N2-C3-C4 -23°; C7-C8-C9-S10 70°; C8-C9-S10-C11 85°; C9-S10-C11-N12 6°; hydrogen bond N2-H···N12 1.99 Å", "relative_energy_kcal_per_mol": 4.97}

### NNc1ccccc1Cl

{"conformer": "1", "shape": "H10-N1-N2-C3 36°; N1-N2-C3-C4 24°", "relative_energy_kcal_per_mol": 0.00}
{"conformer": "2", "shape": "H10-N1-N2-C3 -147°; N1-N2-C3-C4 22°", "relative_energy_kcal_per_mol": 0.49}
{"conformer": "3", "shape": "H10-N1-N2-C3 28°; N1-N2-C3-C4 -120°", "relative_energy_kcal_per_mol": 3.07}
{"conformer": "4", "shape": "H10-N1-N2-C3 -148°; N1-N2-C3-C4 -119°", "relative_energy_kcal_per_mol": 5.81}